Geometry and vibrations, calculated (isolated molecules, Å, at the energy minimum):

CC(=O)N[C@H]1CCN(C(C)(C)C)C(=O)C1, C11H20N2O2:

Vibrational wavenumbers, cm⁻¹: 30, 36, 46, 60, 96, 109, 162, 184, 219, 241, 247, 265, 303, 333, 344, 366, 371, 394, 403, 429, 444, 457, 497, 510, 572, 607, 630, 660, 676, 748, 813, 885, 893, 922, 941, 945, 965, 979, 1003, 1018, 1044, 1056, 1059, 1060, 1065, 1117, 1140, 1184, 1195, 1250, 1263, 1265, 1270, 1287, 1295, 1345, 1349, 1373, 1390, 1396, 1401, 1404, 1411, 1428, 1463, 1474, 1478, 1480, 1494, 1495, 1499, 1504, 1505, 1518, 1530, 1538, 1547, 1706, 1744, 3009, 3032, 3040, 3045, 3051, 3058, 3060, 3073, 3101, 3108, 3117, 3122, 3122, 3128, 3134, 3144, 3147, 3151, 3179, 3637
Zero-point energy: 809 kJ/mol
Entropy at 298.15 K (vibrations below 60 cm^-1 counted as 60): 531.7 J/(mol K)
Rotational constants (GHz): 1.060, 0.359, 0.345

35
CC(=O)N[C@H]1CCN(C(C)(C)C)C(=O)C1 C11H20N2O2
C -1.3045 -2.6709 -3.1080
C -0.5168 -1.3840 -3.1047
O -0.6050 -0.5659 -4.0044
N 0.2958 -1.1889 -2.0330
C 1.1730 -0.0308 -1.9401
C 0.3965 1.2449 -1.6673
C -0.3900 1.1352 -0.3785
N 0.3975 0.6600 0.7682
C -0.2628 0.6873 2.1127
C 0.7439 1.1122 3.1829
C -0.8579 -0.6865 2.4222
C -1.3909 1.7185 2.1319
C 1.4688 -0.1712 0.5912
O 1.9631 -0.8367 1.4921
C 2.1243 -0.2287 -0.7811
H -1.1440 -3.2742 -2.2171
H -1.0216 -3.2454 -3.9871
H -2.3611 -2.4299 -3.1946
H 0.3964 -1.9288 -1.3607
H 1.7172 0.0614 -2.8806
H -0.2931 1.4515 -2.4832
H 1.1079 2.0705 -1.6035
H -0.7898 2.1156 -0.1418
H -1.2422 0.4652 -0.5322
H 0.2232 1.2133 4.1353
H 1.1711 2.0817 2.9250
H 1.5443 0.3907 3.2922
H -0.0792 -1.4417 2.4745
H -1.5807 -0.9670 1.6536
H -1.3810 -0.6538 3.3783
H -2.2001 1.4742 1.4463
H -1.8048 1.7319 3.1387
H -1.0253 2.7208 1.9101
H 2.8841 0.5536 -0.8069
H 2.6434 -1.1843 -0.8305

CC(=O)N[C@H]1CCN(C(C)=O)C(=O)C1, C9H14N2O3:

Vibrational wavenumbers, cm⁻¹: 30, 46, 52, 58, 69, 105, 177, 194, 233, 253, 272, 326, 356, 367, 396, 408, 449, 490, 557, 571, 598, 625, 634, 656, 687, 739, 870, 882, 923, 962, 990, 1004, 1034, 1041, 1055, 1060, 1067, 1120, 1136, 1180, 1186, 1261, 1264, 1288, 1298, 1333, 1348, 1371, 1385, 1400, 1409, 1412, 1439, 1464, 1468, 1480, 1484, 1495, 1496, 1524, 1544, 1747, 1752, 1761, 3049, 3057, 3058, 3065, 3073, 3075, 3119, 3124, 3140, 3142, 3154, 3156, 3173, 3642
Zero-point energy: 612 kJ/mol
Entropy at 298.15 K (vibrations below 60 cm^-1 counted as 60): 504.2 J/(mol K)
Rotational constants (GHz): 1.299, 0.396, 0.370

28
CC(=O)N[C@H]1CCN(C(C)=O)C(=O)C1 C9H14N2O3
C -2.3113 -3.1786 -0.4651
C -1.0279 -2.5885 -0.9927
O -0.5918 -2.8557 -2.0986
N -0.3736 -1.7391 -0.1537
C 0.9260 -1.1900 -0.5082
C 0.8129 -0.1011 -1.5638
C -0.0496 1.0406 -1.0767
N 0.3482 1.5367 0.2566
C -0.1369 2.8316 0.5590
C 0.3276 3.5326 1.8021
O -0.8806 3.3665 -0.2328
C 0.9224 0.7063 1.2126
O 0.9654 0.9855 2.3929
C 1.5638 -0.5789 0.7224
H -3.0785 -3.0749 -1.2273
H -2.6488 -2.7114 0.4575
H -2.1554 -4.2414 -0.2903
H -0.7228 -1.6170 0.7800
H 1.5425 -2.0042 -0.8896
H 1.8178 0.2552 -1.7995
H 0.3778 -0.5083 -2.4741
H -1.0957 0.7363 -1.0331
H 0.0039 1.8833 -1.7584
H 1.3874 3.3804 1.9834
H -0.1996 3.1442 2.6689
H 0.0996 4.5852 1.6675
H 1.5751 -1.2630 1.5689
H 2.6020 -0.3321 0.4921

CC(=O)N[C@H]1CCN(C(C)C)C(=O)C1, C10H18N2O2:

Vibrational wavenumbers, cm⁻¹: 28, 45, 51, 60, 74, 101, 162, 189, 220, 232, 253, 280, 302, 333, 362, 393, 425, 430, 453, 503, 531, 562, 608, 634, 656, 698, 746, 857, 883, 903, 932, 941, 961, 978, 1003, 1014, 1044, 1060, 1071, 1102, 1127, 1142, 1166, 1191, 1215, 1249, 1263, 1272, 1294, 1337, 1347, 1368, 1375, 1384, 1401, 1404, 1409, 1416, 1421, 1468, 1479, 1483, 1494, 1495, 1496, 1501, 1512, 1519, 1532, 1547, 1708, 1745, 3016, 3035, 3040, 3051, 3057, 3060, 3072, 3098, 3103, 3112, 3116, 3123, 3124, 3126, 3128, 3139, 3152, 3637
Zero-point energy: 736 kJ/mol
Entropy at 298.15 K (vibrations below 60 cm^-1 counted as 60): 517.0 J/(mol K)
Rotational constants (GHz): 1.103, 0.420, 0.401

32
CC(=O)N[C@H]1CCN(C(C)C)C(=O)C1 C10H18N2O2
C -2.4207 0.1412 3.1900
C -1.3330 1.0110 2.6095
O -0.5682 1.6517 3.3103
N -1.2607 1.0430 1.2527
C -0.3284 1.9213 0.5600
C 1.1063 1.4311 0.6850
C 1.2456 0.0321 0.1220
N 0.6374 -0.1218 -1.1984
C 0.8532 -1.3958 -1.9006
C 2.3229 -1.7847 -1.9240
C -0.0153 -2.4983 -1.3078
C -0.3965 0.6479 -1.6441
O -1.0610 0.3505 -2.6282
C -0.6824 1.9486 -0.9132
H -1.9874 -0.4849 3.9652
H -3.1637 0.7844 3.6574
H -2.9090 -0.4852 2.4465
H -1.9640 0.5636 0.7188
H -0.4124 2.9169 0.9967
H 1.4139 1.4299 1.7286
H 1.7506 2.1225 0.1387
H 2.3018 -0.2163 0.0431
H 0.7945 -0.6846 0.8151
H 0.5226 -1.2105 -2.9193
H 2.4565 -2.6177 -2.6124
H 2.9435 -0.9574 -2.2663
H 2.6796 -2.1094 -0.9468
H 0.1225 -3.4253 -1.8636
H -1.0666 -2.2204 -1.3607
H 0.2505 -2.6910 -0.2676
H -1.7330 2.1794 -1.0810
H -0.0991 2.7280 -1.4056